Enthalpies of homolysis, calculated (gas phase, 298.15 K, ±2 kJ/mol):

NNc1sc(F)nc1F:

| bond | radicals formed | enthalpy of homolysis (kJ/mol) |
| --- | --- | --- |
| N-N | [NH2] (amino radical) + [NH]c1sc(F)nc1F | 185 |
| C-N | [NH]N + Fc1[c]sc(F)n1 | 363 |
| C-F | NNc1s[c]nc1F + [F] (fluorine atom) | 512 |
| C-F | NNc1[c]nc(F)s1 + [F] (fluorine atom) | 529 |
| N-H | [NH]Nc1sc(F)nc1F + [H] (hydrogen atom) | 337 |
| N-H | N[N]c1sc(F)nc1F + [H] (hydrogen atom) | 294 |

CS(=O)C=CC=O:

| bond | radicals formed | enthalpy of homolysis (kJ/mol) |
| --- | --- | --- |
| C-S | [CH3] (methyl radical) + O=CC=C[S]=O | 214 |
| C-S | C[S]=O + [CH]=CC=O | 267 |
| C-C | [CH]=CS(C)=O + [CH]=O (formyl radical) | 397 |
| C-H | [CH2]S(=O)C=CC=O + [H] (hydrogen atom) | 428 |
| C-H | CS(=O)[C]=CC=O + [H] (hydrogen atom) | 454 |
| C-H | CS(=O)C=[C]C=O + [H] (hydrogen atom) | 453 |
| C-H | CS(=O)C=C[C]=O + [H] (hydrogen atom) | 364 |

N#CC1CCCC1CO:

| bond | radicals formed | enthalpy of homolysis (kJ/mol) |
| --- | --- | --- |
| C-C | [C]#N + OCC1[CH]CCC1 | 499 |
| C-C | N#CC1[CH]CCC1 + [CH2]O | 358 |
| C-O | [CH2]C1CCCC1C#N + [OH] (hydroxyl radical) | 398 |
| C-H | N#C[C]1CCCC1CO + [H] (hydrogen atom) | 370 |
| C-H | N#CC1[CH]CCC1CO + [H] (hydrogen atom) | 410 |
| C-H | N#CC1C[CH]CC1CO + [H] (hydrogen atom) | 407 |
| C-H | N#CC1CC[CH]C1CO + [H] (hydrogen atom) | 408 |
| C-H | N#CC1CCC[C]1CO + [H] (hydrogen atom) | 404 |
| C-H | N#CC1CCCC1[CH]O + [H] (hydrogen atom) | 400 |
| O-H | N#CC1CCCC1C[O] + [H] (hydrogen atom) | 443 |

CCOC(=O)NCS:

| bond | radicals formed | enthalpy of homolysis (kJ/mol) |
| --- | --- | --- |
| C-C | [CH3] (methyl radical) + [CH2]OC(=O)NCS | 378 |
| C-O | [CH2]C (ethyl radical) + [O]C(=O)NCS | 380 |
| C-O | CC[O] + O=[C]NCS | 422 |
| C-N | CCO[C]=O + [NH]CS | 424 |
| C-N | CCOC([NH])=O + [CH2]S | 380 |
| C-S | [CH2]NC(=O)OCC + [SH] (sulfanyl radical) | 291 |
| C-H | [CH2]COC(=O)NCS + [H] (hydrogen atom) | 431 |
| C-H | C[CH]OC(=O)NCS + [H] (hydrogen atom) | 410 |
| N-H | CCOC(=O)[N]CS + [H] (hydrogen atom) | 452 |
| C-H | CCOC(=O)N[CH]S + [H] (hydrogen atom) | 387 |
| S-H | CCOC(=O)NC[S] + [H] (hydrogen atom) | 370 |

CSCC(O)CC=O:

| bond | radicals formed | enthalpy of homolysis (kJ/mol) |
| --- | --- | --- |
| C-S | [CH3] (methyl radical) + O=CCC(O)C[S] | 307 |
| C-S | C[S] + [CH2]C(O)CC=O | 311 |
| C-C | [CH2]SC + O=CC[CH]O | 332 |
| C-O | CSC[CH]CC=O + [OH] (hydroxyl radical) | 401 |
| C-C | CSC[CH]O + [CH2]C=O | 330 |
| C-C | [CH2]C(O)CSC + [CH]=O (formyl radical) | 355 |
| C-H | [CH2]SCC(O)CC=O + [H] (hydrogen atom) | 400 |
| C-H | CS[CH]C(O)CC=O + [H] (hydrogen atom) | 394 |
| C-H | CSC[C](O)CC=O + [H] (hydrogen atom) | 390 |
| O-H | CSCC([O])CC=O + [H] (hydrogen atom) | 448 |
| C-H | CSCC(O)[CH]C=O + [H] (hydrogen atom) | 388 |
| C-H | CSCC(O)C[C]=O + [H] (hydrogen atom) | 375 |

O=[N+]([O-])CC(F)CCF:

| bond | radicals formed | enthalpy of homolysis (kJ/mol) |
| --- | --- | --- |
| C-C | [CH2][N+](=O)[O-] + F[CH]CCF | 380 |
| C-F | O=[N+]([O-])C[CH]CCF + [F] (fluorine atom) | 470 |
| C-C | O=[N+]([O-])C[CH]F + [CH2]CF | 386 |
| C-C | [CH2]C(F)C[N+](=O)[O-] + [CH2]F | 391 |
| C-F | [CH2]CC(F)C[N+](=O)[O-] + [F] (fluorine atom) | 471 |
| C-H | O=[N+]([O-])[CH]C(F)CCF + [H] (hydrogen atom) | 417 |
| C-H | O=[N+]([O-])C[C](F)CCF + [H] (hydrogen atom) | 408 |
| C-H | O=[N+]([O-])CC(F)[CH]CF + [H] (hydrogen atom) | 426 |
| C-H | O=[N+]([O-])CC(F)C[CH]F + [H] (hydrogen atom) | 419 |
| C-N | O=[N+][O-] + [CH2]C(F)CCF | 251 |

COc1ccc(CO)s1:

| bond | radicals formed | enthalpy of homolysis (kJ/mol) |
| --- | --- | --- |
| C-O | [CH3] (methyl radical) + [O]c1ccc(CO)s1 | 207 |
| C-O | C[O] (methoxy radical) + OCc1cc[c]s1 | 429 |
| C-C | COc1cc[c]s1 + [CH2]O | 438 |
| C-O | [CH2]c1ccc(OC)s1 + [OH] (hydroxyl radical) | 327 |
| C-H | [CH2]Oc1ccc(CO)s1 + [H] (hydrogen atom) | 415 |
| C-H | COc1[c]cc(CO)s1 + [H] (hydrogen atom) | 486 |
| C-H | COc1c[c]c(CO)s1 + [H] (hydrogen atom) | 481 |
| C-H | COc1ccc([CH]O)s1 + [H] (hydrogen atom) | 348 |
| O-H | COc1ccc(C[O])s1 + [H] (hydrogen atom) | 445 |

N#CCNCC1CC1:

| bond | radicals formed | enthalpy of homolysis (kJ/mol) |
| --- | --- | --- |
| C-C | [C]#N + [CH2]NCC1CC1 | 470 |
| C-N | [CH2]C#N + [NH]CC1CC1 | 316 |
| C-N | N#CC[NH] + [CH2]C1CC1 | 350 |
| C-C | [CH2]NCC#N + [CH]1CC1 | 392 |
| C-H | N#C[CH]NCC1CC1 + [H] (hydrogen atom) | 347 |
| N-H | N#CC[N]CC1CC1 + [H] (hydrogen atom) | 410 |
| C-H | N#CCN[CH]C1CC1 + [H] (hydrogen atom) | 389 |
| C-H | N#CCNC[C]1CC1 + [H] (hydrogen atom) | 450 |
| C-H | N#CCNCC1[CH]C1 + [H] (hydrogen atom) | 457 |